# Conformers (computed, gas phase, atoms numbered as in the SMILES, hydrogens last, machine-learned potential, ±0.1 kcal/mol)

## NCc1nnoc1N

conformer,shape,energy above the lowest (kcal/mol)
1,H9-N1-C2-C3 -72°; N1-C2-C3-N4 141°; O6-C7-N8-H13 -23°,0.00
2,H9-N1-C2-C3 62°; N1-C2-C3-N4 -64°; O6-C7-N8-H13 25°,3.50
3,H9-N1-C2-C3 59°; N1-C2-C3-N4 77°; O6-C7-N8-H13 -26°,5.24

## CC(=O)c1ccc(NC(=O)c2cnc3ncoc3n2)c(C#N)c1

conformer,shape,energy above the lowest (kcal/mol)
1,C1-C2-C4-C5 0°; C6-C7-N8-C9 0°; C7-N8-C9-O10 0°; N8-C9-C11-C12 180°; hydrogen bond N8-H···N19 2.13 Å,0.00
2,C1-C2-C4-C5 -180°; C6-C7-N8-C9 0°; C7-N8-C9-O10 0°; N8-C9-C11-C12 180°; hydrogen bond N8-H···N19 2.13 Å,0.09

## O=C1NC(=O)[C@@H](c2ccc(F)cc2)[C@H]1CO

conformer,shape,energy above the lowest (kcal/mol)
1,C4-C6-C7-C8 44°; C6-C14-C15-O16 -172°; C14-C15-O16-H26 -57°; hydrogen bond O16-H···O1 2.13 Å,0.00
2,C4-C6-C7-C8 -144°; C6-C14-C15-O16 -173°; C14-C15-O16-H26 -53°; hydrogen bond O16-H···O1 2.11 Å,0.12
3,C4-C6-C7-C8 -156°; C6-C14-C15-O16 60°; C14-C15-O16-H26 -176°,0.62
4,C4-C6-C7-C8 -144°; C6-C14-C15-O16 -75°; C14-C15-O16-H26 72°,1.11
5,C4-C6-C7-C8 38°; C6-C14-C15-O16 -69°; C14-C15-O16-H26 176°,1.29

## CP(C)[C@@H]1CC[C@@]2(S(C)(=O)=O)CCCCC[C@@H]2C1

conformer,shape,energy above the lowest (kcal/mol)
1,C1-P2-C4-C5 78°; C6-C7-S8-C9 57°; P2 on C4 equatorial; S8 on C7 axial; C12 on C7 equatorial; C16 on C17 equatorial,0.00
2,C1-P2-C4-C5 -169°; C6-C7-S8-C9 54°; P2 on C4 equatorial; S8 on C7 axial; C12 on C7 equatorial; C16 on C17 equatorial,0.30
3,C1-P2-C4-C5 -72°; C6-C7-S8-C9 39°; P2 on C4 equatorial; S8 on C7 axial; C12 on C7 equatorial; C16 on C17 equatorial,0.82
4,C1-P2-C4-C5 -169°; C6-C7-S8-C9 63°; P2 on C4 equatorial; S8 on C7 axial; C12 on C7 equatorial; C16 on C17 equatorial,1.33
5,C1-P2-C4-C5 52°; C6-C7-S8-C9 -177°; P2 on C4 equatorial; S8 on C7 axial; C12 on C7 equatorial; C16 on C17 equatorial,1.76

## CP(C)[C@@H]1CC[C@]2(S(C)(=O)=O)CCCCC[C@@H]2C1

conformer,shape,energy above the lowest (kcal/mol)
1,C1-P2-C4-C5 -74°; C6-C7-S8-C9 -50°; P2 on C4 axial; S8 on C7 axial; C12 on C7 equatorial; C16 on C17 axial,0.00
2,C1-P2-C4-C5 -63°; C6-C7-S8-C9 -63°,0.71
3,C1-P2-C4-C5 -64°; C6-C7-S8-C9 -69°,1.01
4,C1-P2-C4-C5 -45°; C6-C7-S8-C9 -69°,2.20
5,C1-P2-C4-C5 -176°; C6-C7-S8-C9 -68°,2.34

## O/N=C/[C@@]1(Nc2ncc(Cl)cc2OC(F)(F)F)CCCCCS1

conformer,shape,energy above the lowest (kcal/mol)
1,H24-O1-N2-C3 180°; N2-C3-C4-N5 -107°; C3-C4-N5-C6 -65°; C4-N5-C6-N7 24°; C11-C12-O13-C14 -80°,0.00
2,H24-O1-N2-C3 178°; N2-C3-C4-N5 22°; C3-C4-N5-C6 54°; C4-N5-C6-N7 20°; C11-C12-O13-C14 7°,0.16
3,H24-O1-N2-C3 -179°; N2-C3-C4-N5 -128°; C3-C4-N5-C6 54°; C4-N5-C6-N7 16°; C11-C12-O13-C14 -78°,0.53
4,H24-O1-N2-C3 -176°; N2-C3-C4-N5 -146°; C3-C4-N5-C6 57°; C4-N5-C6-N7 14°; C11-C12-O13-C14 -78°,1.84
5,H24-O1-N2-C3 -178°; N2-C3-C4-N5 -144°; C3-C4-N5-C6 -173°; C4-N5-C6-N7 -20°; C11-C12-O13-C14 22°,2.26